Geometry (computed, isolated molecules, Å, at the energy minimum)

Cc1cnsc1B(O)OC(=O)O, C5H6BNO4S

Rotational constants (GHz): 1.625, 0.504, 0.385

18
C5H6BNO4S
H 0.063 2.168 1.241
O -0.789 3.515 0.257
H 1.599 -2.641 1.827
H -1.936 4.341 -1.533
B -0.229 0.773 -0.031
H 0.900 -3.870 -0.290
H 0.524 -1.321 2.300
C 0.560 -1.737 0.196
N -0.127 -2.826 -1.753
C -0.063 -0.694 -0.470
H 2.052 -0.959 1.527
C -1.136 2.889 -0.717
O 0.254 1.223 1.135
C 0.487 -2.915 -0.586
O -1.807 3.409 -1.739
C 1.221 -1.662 1.538
S -0.652 -1.291 -1.957
O -0.920 1.600 -0.945

CC[C@@H]1COC(=O)[C@@H]1CC#N, C8H11NO2

Rotational constants (GHz): 1.278, 1.005, 0.647

22
C8H11NO2
H -0.770 -3.293 0.322
N -0.634 1.318 3.336
C -1.112 -2.346 -0.090
H 0.860 -1.474 -0.194
H -1.578 0.343 0.088
C 1.113 1.246 1.389
H -0.127 2.219 -0.062
C -0.544 0.219 -1.815
H 0.002 -1.179 1.309
C 0.157 1.295 2.494
C -0.577 0.130 -0.289
O 2.521 1.591 -1.112
H -0.753 -0.718 -2.320
O 0.808 0.590 -2.155
C -0.121 -1.233 0.226
H 1.725 0.351 1.492
H -1.216 0.990 -2.193
H 1.786 2.101 1.450
H -1.242 -2.485 -1.163
C 1.392 1.196 -1.101
C 0.397 1.265 0.045
H -2.088 -2.126 0.342